## Tautomers, computed (isolated molecules, 298.15 K, ±0.03 eV)

tautomer A: tautomer B; ΔH (A to B) (eV); ΔG (A to B) (eV)
CC(C)c1nc2ccc(C(N)=O)cc2[nH]1: CC(C)c1nc2cc(C(N)=O)ccc2[nH]1; 0.011; 0.006
CC(C)c1nc2ccc(C(N)=O)cc2[nH]1: CC(C)=c1nc2c([nH]1)=CC(C(=N)O)C=C2; 2.116; 2.069
CC(C)c1nc2ccc(C(N)=O)cc2[nH]1: CC(C)=c1nc2ccc(=C(N)O)cc2[nH]1; 1.979; 1.925
CC(C)c1nc2ccc(C(N)=O)cc2[nH]1: CC(C)C1=NC2=CC(C(=N)O)C=CC2=N1; 1.990; 1.983
CC(C)c1nc2ccc(CN)cc2[nH]1: CC(C)c1nc2cc(CN)ccc2[nH]1; 0.008; 0.002
CC(C)c1nc2ccc(CN)cc2[nH]1: CC(C)=C1Nc2ccc(CN)cc2N1; 0.897; 0.826
CC(C)c1nc2ccc(CO)cc2[nH]1: CC(C)c1nc2cc(CO)ccc2[nH]1; -0.008; -0.005
CC(C)c1nc2ccc(CO)cc2[nH]1: CC(C)=C1Nc2ccc(CO)cc2N1; 0.879; 0.809